Conformers of N#Cc1nc(/C=N\[C@@]2(C(F)F)CNC[C@@H](CN)C2)ns1 (computed, isolated molecules, atoms numbered as in the SMILES, hydrogens last, machine-learned potential, ±0.4 kJ/mol)

conformer: shape, energy above the lowest (kJ/mol)
1: N4-C5-C6-N7 24°; C6-N7-C8-C9 170°; N7-C8-C9-F10 67°; C14-C15-C16-N17 60°; C15-C16-N17-H31 -78°; N7 on C8 equatorial; C9 on C8 axial; C16 on C15 equatorial, 0.0
2: N4-C5-C6-N7 -115°; C6-N7-C8-C9 50°; N7-C8-C9-F10 -87°; C14-C15-C16-N17 -63°; C15-C16-N17-H31 -70°; N7 on C8 equatorial; C9 on C8 axial; C16 on C15 equatorial, 3.8
3: N4-C5-C6-N7 66°; C6-N7-C8-C9 51°; N7-C8-C9-F10 33°; C14-C15-C16-N17 -175°; C15-C16-N17-H31 56°; N7 on C8 equatorial; C9 on C8 axial; C16 on C15 equatorial, 4.0
4: N4-C5-C6-N7 -11°; C6-N7-C8-C9 -176°; N7-C8-C9-F10 -176°; C14-C15-C16-N17 -64°; C15-C16-N17-H31 63°; N7 on C8 equatorial; C9 on C8 axial; C16 on C15 equatorial, 7.4
5: N4-C5-C6-N7 -10°; C6-N7-C8-C9 -176°; N7-C8-C9-F10 67°; C14-C15-C16-N17 -175°; C15-C16-N17-H31 57°; N7 on C8 equatorial; C9 on C8 axial; C16 on C15 equatorial, 8.0